## Geometry, calculated (gas phase, Å, at the energy minimum)

### CC(C)(CCl)[C@@H]1C[C@H](C#N)[C@H](Br)S1, C9H13BrClNS

Rotational constants (GHz): 0.770, 0.291, 0.251

26
CC(C)(CCl)[C@@H]1C[C@H](C#N)[C@H](Br)S1 C9H13BrClNS
C 1.838 -0.227 -0.789
C 0.931 0.928 -0.359
C 0.936 2.004 -1.442
C 1.530 1.480 0.935
Cl 0.585 2.817 1.659
C -0.519 0.480 -0.100
C -0.705 -0.519 1.043
C -1.977 -1.307 0.736
C -2.215 -2.405 1.673
N -2.411 -3.248 2.439
C -1.852 -1.743 -0.726
Br -0.621 -3.266 -0.904
S -1.306 -0.276 -1.586
H 1.456 -0.694 -1.695
H 1.920 -0.997 -0.023
H 2.840 0.150 -0.993
H 1.951 2.364 -1.614
H 0.315 2.853 -1.159
H 0.562 1.598 -2.383
H 1.599 0.709 1.698
H 2.523 1.877 0.744
H -1.103 1.374 0.115
H 0.129 -1.218 1.094
H -0.784 -0.002 1.998
H -2.837 -0.635 0.787
H -2.784 -2.098 -1.149

### O=C(O)[C@@H](NO)B(O)O, C2H6BNO5

Rotational constants (GHz): 1.972, 1.475, 0.899

15
O=C(O)[C@@H](NO)B(O)O C2H6BNO5
O -2.083 -0.748 -0.536
C -0.892 -0.714 -0.764
O -0.383 -1.108 -1.936
C 0.123 -0.240 0.239
N 1.451 -0.103 -0.320
O 2.062 -1.401 -0.372
B -0.361 1.107 0.954
O -1.663 1.421 1.113
O 0.621 1.905 1.448
H -1.137 -1.381 -2.476
H 0.101 -1.004 1.033
H 2.020 0.402 0.348
H 2.100 -1.572 -1.316
H -2.228 0.757 0.693
H 0.268 2.679 1.894

### C=C[C@@H](CO)C[C@H](C=C)[N+](=O)[O-], C8H13NO3

Rotational constants (GHz): 1.177, 0.607, 0.549

25
C=C[C@@H](CO)C[C@H](C=C)[N+](=O)[O-] C8H13NO3
C 0.193 -2.715 0.531
C -0.271 -1.589 1.071
C -1.084 -0.571 0.325
C -2.386 -0.269 1.052
O -2.065 0.314 2.309
C -0.295 0.725 0.109
C 0.927 0.546 -0.778
C 1.674 1.822 -0.997
C 2.948 1.978 -0.645
N 0.463 0.035 -2.125
O -0.353 0.716 -2.728
O 0.924 -1.024 -2.520
H 0.780 -3.414 1.110
H 0.005 -2.962 -0.506
H -0.059 -1.355 2.109
H -1.360 -0.988 -0.649
H -2.949 -1.196 1.188
H -2.986 0.420 0.451
H -2.877 0.451 2.798
H 0.051 1.108 1.069
H -0.940 1.484 -0.336
H 1.582 -0.237 -0.405
H 1.112 2.633 -1.443
H 3.512 1.168 -0.203
H 3.454 2.921 -0.785

### CC(=O)C[C@@H]1NC(=O)[C@H]1c1ccccc1, C12H13NO2

Rotational constants (GHz): 1.081, 0.325, 0.284

28
CC(=O)C[C@@H]1NC(=O)[C@H]1c1ccccc1 C12H13NO2
C -4.334 -0.351 -1.452
C -2.878 -0.013 -1.624
O -2.469 0.613 -2.578
C -1.932 -0.523 -0.556
C -0.499 -0.135 -0.825
N 0.076 -0.724 -2.034
C 1.142 -1.305 -1.405
O 2.112 -1.891 -1.804
C 0.605 -0.881 -0.017
C 1.500 -0.057 0.853
C 2.412 0.839 0.294
C 3.204 1.639 1.107
C 3.098 1.551 2.492
C 2.200 0.654 3.057
C 1.408 -0.146 2.240
H -4.464 -1.429 -1.556
H -4.676 -0.080 -0.454
H -4.926 0.159 -2.205
H -2.257 -0.137 0.414
H -2.029 -1.612 -0.508
H -0.375 0.947 -0.788
H -0.095 -0.508 -3.003
H 0.203 -1.733 0.532
H 2.514 0.900 -0.783
H 3.909 2.326 0.662
H 3.717 2.171 3.124
H 2.118 0.572 4.132
H 0.714 -0.848 2.684

### C#CC/C=C/OC[SiH3], C6H10OSi

Rotational constants (GHz): 6.554, 0.561, 0.523

18
C#CC/C=C/OC[SiH3] C6H10OSi
C 2.809 1.964 2.220
C 1.646 1.652 2.236
C 0.235 1.269 2.248
C -0.215 0.494 1.037
C 0.597 0.179 0.028
O 0.282 -0.513 -1.097
C -1.069 -0.947 -1.215
Si -1.232 -1.864 -2.850
H 3.834 2.240 2.212
H 0.044 0.681 3.149
H -0.368 2.174 2.346
H -1.254 0.199 1.031
H 1.639 0.467 0.022
H -1.747 -0.087 -1.183
H -1.332 -1.598 -0.375
H -0.895 -0.965 -3.967
H -0.340 -3.036 -2.862
H -2.635 -2.308 -2.979

### C#CC/C=C\OC[SiH3], C6H10OSi

Rotational constants (GHz): 4.139, 0.590, 0.545

18
C#CC/C=C\OC[SiH3] C6H10OSi
C -0.060 2.104 -3.741
C -0.480 1.742 -2.671
C -0.973 1.324 -1.357
C -0.057 1.757 -0.248
C 0.352 0.949 0.728
O -0.063 -0.346 0.818
C 0.742 -1.161 1.670
Si -0.002 -2.890 1.682
H 0.305 2.418 -4.686
H -1.969 1.749 -1.209
H -1.085 0.241 -1.334
H 0.289 2.780 -0.234
H 1.017 1.284 1.516
H 1.773 -1.189 1.304
H 0.764 -0.744 2.683
H -0.020 -3.436 0.314
H -1.373 -2.839 2.219
H 0.838 -3.743 2.546